Geometry and vibrations (calculated, isolated molecules, Å, at the energy minimum)

COC(=O)COC(C)=S, C5H8O3S

Harmonic vibrations (cm^-1): 39, 69, 90, 109, 146, 163, 237, 302, 325, 354, 415, 528, 572, 608, 717, 731, 915, 968, 1024, 1038, 1047, 1128, 1186, 1217, 1238, 1264, 1281, 1334, 1407, 1418, 1467, 1481, 1485, 1491, 1498, 1508, 1822, 3052, 3068, 3086, 3122, 3147, 3152, 3183, 3185
Zero-point energy: 82.4 kcal/mol
Entropy at 298.15 K (vibrations below 60 cm^-1 counted as 60): 422.0 J/(mol K)
Rotational constants (GHz): 2.735, 0.821, 0.749

17
C5H8O3S
C 1.099 -0.136 -3.089
O 0.446 0.685 -2.111
C -0.082 0.007 -1.087
O -0.055 -1.185 -0.962
C -0.766 0.971 -0.139
O -1.087 0.335 1.083
C -0.082 0.059 1.924
C -0.612 -0.696 3.100
S 1.474 0.476 1.695
H 0.392 -0.836 -3.526
H 1.475 0.551 -3.839
H 1.913 -0.687 -2.627
H -0.130 1.839 0.021
H -1.716 1.277 -0.571
H 0.168 -0.854 3.833
H -1.444 -0.150 3.543
H -0.993 -1.656 2.752

COC(=S)CCC(=O)O, C5H8O3S

Harmonic vibrations (cm^-1): 21, 39, 78, 98, 184, 199, 229, 293, 357, 437, 526, 572, 619, 652, 655, 764, 794, 909, 984, 1067, 1083, 1160, 1164, 1180, 1205, 1250, 1286, 1297, 1341, 1367, 1428, 1470, 1485, 1489, 1490, 1501, 1820, 3059, 3060, 3082, 3104, 3143, 3156, 3179, 3773
Zero-point energy: 83.0 kcal/mol
Entropy at 298.15 K (vibrations below 60 cm^-1 counted as 60): 421.2 J/(mol K)
Rotational constants (GHz): 2.812, 0.600, 0.556

17
C5H8O3S
C 0.437 -0.395 -3.061
O 0.606 -0.439 -1.642
C 0.557 0.713 -0.974
S 0.317 2.181 -1.639
C 0.701 0.457 0.498
C -0.628 -0.015 1.076
C -0.515 -0.331 2.541
O 0.486 -0.254 3.202
O -1.700 -0.724 3.052
H 0.513 -1.426 -3.388
H 1.214 0.217 -3.511
H -0.534 0.026 -3.309
H 1.460 -0.308 0.658
H 1.018 1.370 0.992
H -0.986 -0.910 0.566
H -1.399 0.746 0.951
H -1.544 -0.907 3.987